**Calculated conformers (gas phase, atoms numbered as in the SMILES, hydrogens last, from a machine-learned potential, ±0.1 kcal/mol)**

N[C@@H]1CCC[C@@H](CO)O1:

| conformer | shape | relative energy (kcal/mol) |
| --- | --- | --- |
| 1 | H10-N1-C2-C3 176°; C5-C6-C7-O8 63°; C6-C7-O8-H22 51°; N1 on C2 axial; C7 on C6 equatorial | 0.00 |
| 2 | H10-N1-C2-C3 -51°; C5-C6-C7-O8 62°; C6-C7-O8-H22 51°; N1 on C2 axial; C7 on C6 equatorial | 0.90 |
| 3 | H10-N1-C2-C3 176°; C5-C6-C7-O8 -63°; C6-C7-O8-H22 -180°; N1 on C2 axial; C7 on C6 equatorial | 2.07 |
| 4 | H10-N1-C2-C3 175°; C5-C6-C7-O8 -164°; C6-C7-O8-H22 -163°; N1 on C2 axial; C7 on C6 equatorial | 3.17 |
| 5 | H10-N1-C2-C3 -53°; C5-C6-C7-O8 -64°; C6-C7-O8-H22 73°; N1 on C2 axial; C7 on C6 equatorial | 3.33 |

N[C@@H]1CCC[C@H](Cc2ccccc2)O1:

| conformer | shape | relative energy (kcal/mol) |
| --- | --- | --- |
| 1 | H15-N1-C2-C3 178°; C5-C6-C7-C8 66°; C6-C7-C8-C9 76°; N1 on C2 equatorial; C7 on C6 equatorial | 0.00 |
| 2 | H15-N1-C2-C3 60°; C5-C6-C7-C8 174°; C6-C7-C8-C9 84°; N1 on C2 equatorial; C7 on C6 equatorial | 0.16 |
| 3 | H15-N1-C2-C3 59°; C5-C6-C7-C8 -53°; C6-C7-C8-C9 105°; N1 on C2 equatorial; C7 on C6 equatorial | 0.43 |
| 4 | H15-N1-C2-C3 -176°; C5-C6-C7-C8 66°; C6-C7-C8-C9 75°; N1 on C2 equatorial; C7 on C6 equatorial | 3.58 |
| 5 | H15-N1-C2-C3 -53°; C5-C6-C7-C8 -52°; C6-C7-C8-C9 -68°; N1 on C2 equatorial; C7 on C6 equatorial | 3.94 |

N[C@@H]1CCC[C@@H](Cl)O1:

| conformer | shape | relative energy (kcal/mol) |
| --- | --- | --- |
| 1 | H9-N1-C2-C3 62°; N1 on C2 equatorial; Cl7 on C6 axial | 0.00 |
| 2 | H9-N1-C2-C3 -172°; N1 on C2 equatorial; Cl7 on C6 axial | 3.77 |
| 3 | H9-N1-C2-C3 60° | 4.09 |
| 4 | H9-N1-C2-C3 176°; N1 on C2 axial; Cl7 on C6 equatorial | 5.29 |
| 5 | H9-N1-C2-C3 -52°; N1 on C2 axial; Cl7 on C6 equatorial | 5.75 |

18
N[C@@H]1CCC[C@@H](Cl)O1 conformer 1, 0.00 kcal/mol
N 0.2240 2.4436 -0.6093
C 0.3260 1.1516 -0.0249
C 0.6780 0.0996 -1.0549
C 0.7037 -1.2851 -0.4188
C -0.6227 -1.5576 0.2740
C -0.9938 -0.4225 1.2079
Cl 0.0850 -0.4904 2.6892
O -0.9360 0.8192 0.6127
H -0.5124 2.4611 -1.3023
H 0.0071 3.1370 0.0928
H 1.0813 1.1806 0.7631
H -0.0714 0.1363 -1.8512
H 1.6420 0.3530 -1.4933
H 1.5127 -1.3364 0.3118
H 0.8986 -2.0488 -1.1707
H -0.6069 -2.4929 0.8300
H -1.4215 -1.6180 -0.4699
H -1.9938 -0.5302 1.6140

18
N[C@@H]1CCC[C@@H](Cl)O1 conformer 2, 3.77 kcal/mol
N 1.0155 1.2209 1.9259
C 0.7435 0.5785 0.6670
C -0.5382 1.1019 0.0536
C -0.9025 0.2735 -1.1728
C -0.9659 -1.1977 -0.7888
C 0.2942 -1.6315 -0.0651
Cl 1.6670 -1.7557 -1.2751
O 0.6291 -0.8114 0.9895
H 1.9342 0.9626 2.2606
H 0.9991 2.2249 1.8108
H 1.5604 0.6651 -0.0602
H -0.4047 2.1521 -0.2122
H -1.3218 1.0400 0.8111
H -1.8592 0.5945 -1.5825
H -0.1518 0.4145 -1.9521
H -1.7917 -1.3602 -0.0916
H -1.1227 -1.8369 -1.6553
H 0.2155 -2.6352 0.3369

18
N[C@@H]1CCC[C@@H](Cl)O1 conformer 3, 4.09 kcal/mol
N -0.9418 -2.2254 -0.5962
C -0.1753 -1.0808 -0.2533
C -0.6481 -0.4648 1.0596
C -0.3072 1.0286 1.1132
C 0.9542 1.2869 0.2976
C 0.6639 0.9285 -1.1554
Cl 2.2308 0.4711 -1.9785
O -0.2715 -0.0765 -1.2921
H -1.9173 -1.9819 -0.7030
H -0.6193 -2.6284 -1.4645
H 0.8744 -1.3772 -0.1944
H -1.7242 -0.6172 1.1529
H -0.1750 -1.0038 1.8805
H -1.1291 1.6130 0.6982
H -0.1693 1.3552 2.1426
H 1.7730 0.6724 0.6726
H 1.2783 2.3246 0.3493
H 0.3034 1.7757 -1.7293

18
N[C@@H]1CCC[C@@H](Cl)O1 conformer 4, 5.29 kcal/mol
N 1.5726 -0.9499 -1.0603
C 0.8661 0.2982 -1.0202
C 0.9794 0.9543 0.3475
C 0.1097 0.2399 1.3763
C -1.3265 0.1567 0.8651
C -1.3189 -0.4876 -0.5031
Cl -2.9586 -0.5330 -1.1901
O -0.5234 0.2164 -1.4129
H 1.4412 -1.4110 -1.9494
H 1.2918 -1.5834 -0.3264
H 1.2859 0.9426 -1.7882
H 2.0255 0.9669 0.6486
H 0.6403 1.9862 0.2518
H 0.1411 0.7673 2.3289
H 0.4919 -0.7663 1.5704
H -1.9602 -0.4206 1.5370
H -1.7525 1.1561 0.7660
H -1.0054 -1.5330 -0.4409

N[C@@H]1CCC[C@H](Cl)O1:

| conformer | shape | relative energy (kcal/mol) |
| --- | --- | --- |
| 1 | H9-N1-C2-C3 62°; N1 on C2 axial; Cl7 on C6 axial | 0.00 |
| 2 | H9-N1-C2-C3 61°; N1 on C2 equatorial; Cl7 on C6 equatorial | 0.31 |
| 3 | H9-N1-C2-C3 61° | 2.62 |
| 4 | H9-N1-C2-C3 170°; N1 on C2 axial; Cl7 on C6 axial | 4.12 |
| 5 | H9-N1-C2-C3 -56°; N1 on C2 equatorial; Cl7 on C6 equatorial | 4.26 |

18
N[C@@H]1CCC[C@H](Cl)O1 conformer 1, 0.00 kcal/mol
N -0.5662 2.0234 -0.4489
C -1.0791 0.8277 0.1444
C -0.2285 0.3757 1.3196
C 1.0621 -0.2824 0.8493
C 0.7045 -1.4544 -0.0501
C -0.1981 -1.0127 -1.1841
Cl 0.8400 -0.1313 -2.4355
O -1.2847 -0.2682 -0.7956
H 0.3630 1.8819 -0.8192
H -1.1510 2.3057 -1.2233
H -2.0961 1.0284 0.4716
H -0.8028 -0.3474 1.9014
H -0.0344 1.2401 1.9515
H 1.6453 -0.6262 1.7024
H 1.6860 0.4284 0.3045
H 0.1410 -2.1933 0.5264
H 1.5840 -1.9451 -0.4611
H -0.5850 -1.8504 -1.7534

18
N[C@@H]1CCC[C@H](Cl)O1 conformer 2, 0.31 kcal/mol
N -1.8377 0.9042 -1.4914
C -1.0687 0.2171 -0.5115
C -0.2986 1.1827 0.3673
C 0.5744 0.4248 1.3603
C 1.4543 -0.5880 0.6328
C 0.5739 -1.4521 -0.2422
Cl 1.5461 -2.6083 -1.1789
O -0.1479 -0.6852 -1.1639
H -1.2291 1.4479 -2.0896
H -2.3326 0.2461 -2.0774
H -1.7456 -0.3904 0.1013
H 0.3236 1.8046 -0.2818
H -1.0059 1.8344 0.8783
H -0.0651 -0.0999 2.0758
H 1.1898 1.1154 1.9354
H 2.1741 -0.0818 -0.0116
H 2.0042 -1.2152 1.3332
H -0.1089 -2.0563 0.3637

18
N[C@@H]1CCC[C@H](Cl)O1 conformer 3, 2.62 kcal/mol
N 1.2316 -0.3056 -2.1764
C 0.7569 -0.3923 -0.8379
C -0.7513 -0.5071 -0.7913
C -1.2601 -0.6322 0.6514
C -0.2730 -0.0079 1.6414
C 0.4787 1.1423 1.0145
Cl -0.7241 2.4711 0.5934
O 1.2119 0.7728 -0.0908
H 0.8518 0.5182 -2.6250
H 2.2389 -0.2253 -2.1921
H 1.2219 -1.2636 -0.3696
H -1.0431 -1.3669 -1.3904
H -1.1663 0.3836 -1.2642
H -1.4064 -1.6799 0.9115
H -2.2274 -0.1421 0.7371
H 0.4841 -0.7381 1.9376
H -0.7737 0.3321 2.5450
H 1.1496 1.6410 1.7057

18
N[C@@H]1CCC[C@H](Cl)O1 conformer 4, 4.12 kcal/mol
N 1.6968 0.7919 0.7718
C 0.2835 0.6699 1.0821
C -0.1126 -0.7966 1.0851
C -0.0897 -1.3533 -0.3313
C -1.0311 -0.5228 -1.1881
C -0.6698 0.9482 -1.1327
Cl 0.7601 1.2644 -2.2192
O -0.4734 1.4387 0.1490
H 1.9260 1.7636 0.6085
H 2.2476 0.4719 1.5577
H 0.0112 1.1341 2.0334
H -1.1145 -0.8902 1.5095
H 0.5742 -1.3388 1.7368
H -0.3982 -2.3977 -0.3385
H 0.9220 -1.2963 -0.7318
H -2.0508 -0.6123 -0.8027
H -1.0345 -0.8454 -2.2268
H -1.4468 1.5707 -1.5627

N[C@@H]1CCC[C@@H](O)O1:

| conformer | shape | relative energy (kcal/mol) |
| --- | --- | --- |
| 1 | H9-N1-C2-C3 62°; C5-C6-O7-H19 -178°; N1 on C2 equatorial; O7 on C6 axial | 0.00 |
| 2 | H9-N1-C2-C3 63°; C5-C6-O7-H19 35°; N1 on C2 equatorial; O7 on C6 axial | 2.64 |
| 3 | H9-N1-C2-C3 62°; C5-C6-O7-H19 -178° | 3.33 |
| 4 | H9-N1-C2-C3 -70°; C5-C6-O7-H19 179°; N1 on C2 equatorial; O7 on C6 axial | 3.76 |
| 5 | H9-N1-C2-C3 61°; C5-C6-O7-H19 47° | 6.00 |

19
N[C@@H]1CCC[C@@H](O)O1 conformer 1, 0.00 kcal/mol
N 0.2062 1.0455 2.3307
C 0.2086 0.2200 1.1664
C 1.1433 0.7676 0.1080
C 1.0790 -0.0859 -1.1525
C -0.3622 -0.1815 -1.6336
C -1.2684 -0.6548 -0.5153
O -0.9577 -2.0079 -0.2633
O -1.1364 0.1306 0.6456
H -0.1283 1.9710 2.0944
H -0.4212 0.6675 3.0271
H 0.5235 -0.7851 1.4549
H 2.1522 0.8000 0.5170
H 0.8400 1.7946 -0.1168
H 1.7111 0.3359 -1.9333
H 1.4565 -1.0864 -0.9350
H -0.7142 0.8017 -1.9499
H -0.4592 -0.8636 -2.4770
H -2.3194 -0.5533 -0.7909
H -1.5535 -2.3158 0.4236

19
N[C@@H]1CCC[C@@H](O)O1 conformer 2, 2.64 kcal/mol
N -1.9992 -1.5858 -0.4400
C -0.7554 -0.8869 -0.3838
C -0.2495 -0.7887 1.0423
C 1.0372 0.0262 1.0965
C 0.8238 1.3795 0.4271
C 0.2555 1.2053 -0.9733
O 1.2094 0.6934 -1.8745
O -0.9183 0.4256 -0.9432
H -2.7002 -1.0698 0.0769
H -2.3180 -1.6439 -1.3977
H -0.0352 -1.4332 -1.0015
H -0.1030 -1.7932 1.4366
H -1.0221 -0.3007 1.6431
H 1.3677 0.1615 2.1257
H 1.8384 -0.5285 0.5962
H 0.1040 1.9591 1.0067
H 1.7489 1.9526 0.3706
H -0.0596 2.1565 -1.3937
H 1.7757 0.0710 -1.4140

19
N[C@@H]1CCC[C@@H](O)O1 conformer 3, 3.33 kcal/mol
N 0.2742 0.6344 2.4227
C -0.0100 0.0881 1.1376
C 1.2174 -0.6074 0.5563
C 1.1545 -0.6336 -0.9748
C -0.2988 -0.6598 -1.4266
C -0.9939 0.6099 -0.9568
O -2.3576 0.3035 -0.7869
O -0.4309 1.1232 0.2286
H 1.0055 1.3295 2.3497
H -0.5443 1.0863 2.8063
H -0.8400 -0.6134 1.2439
H 2.1127 -0.0833 0.8946
H 1.2645 -1.6176 0.9635
H 1.6351 0.2583 -1.3794
H 1.6963 -1.4929 -1.3666
H -0.8181 -1.5174 -0.9953
H -0.3889 -0.7377 -2.5085
H -0.8752 1.4166 -1.6830
H -2.8025 1.1134 -0.5251

19
N[C@@H]1CCC[C@@H](O)O1 conformer 4, 3.76 kcal/mol
N 2.0775 0.9948 -1.1293
C 1.0653 0.1924 -0.4919
C -0.2117 -0.0161 -1.2923
C -1.2401 -0.7859 -0.4719
C -1.4778 -0.0602 0.8450
C -0.1641 0.2128 1.5500
O 0.3395 -1.0240 2.0019
O 0.7674 0.8719 0.7262
H 2.4819 0.4920 -1.9068
H 1.6699 1.8484 -1.4898
H 1.5090 -0.7806 -0.2609
H 0.0318 -0.5460 -2.2148
H -0.6037 0.9681 -1.5657
H -2.1751 -0.8897 -1.0218
H -0.8680 -1.7919 -0.2705
H -1.9588 0.9014 0.6586
H -2.1182 -0.6370 1.5108
H -0.3033 0.8957 2.3893
H 1.1787 -0.8460 2.4338

N[C@@H]1CCC[C@@H]([N+](=O)[O-])O1:

| conformer | shape | relative energy (kcal/mol) |
| --- | --- | --- |
| 1 | H11-N1-C2-C3 62°; C5-C6-N7-O8 118°; N1 on C2 equatorial; N7 on C6 axial | 0.00 |
| 2 | H11-N1-C2-C3 61°; C5-C6-N7-O8 102° | 3.02 |
| 3 | H11-N1-C2-C3 -171°; C5-C6-N7-O8 123°; N1 on C2 equatorial; N7 on C6 axial | 3.92 |
| 4 | H11-N1-C2-C3 54°; C5-C6-N7-O8 -86°; N1 on C2 axial; N7 on C6 equatorial | 4.95 |